**Geometry and vibrations, calculated (isolated molecules, Å, at the energy minimum)**

C[C@H](CCO)c1nnno1, C5H9N3O2:

Frequencies (harmonic, cm-1): 33, 48, 137, 140, 195, 231, 246, 271, 326, 410, 454, 533, 643, 688, 701, 777, 858, 879, 973, 976, 1025, 1045, 1071, 1079, 1109, 1131, 1160, 1210, 1259, 1289, 1314, 1333, 1395, 1417, 1430, 1438, 1456, 1477, 1506, 1512, 1537, 1585, 3026, 3044, 3051, 3071, 3083, 3107, 3127, 3134, 3864
Zero-point energy: 399.6 kJ/mol
Entropy at 298.15 K (vibrations below 60 cm^-1 counted as 60): 412.4 J/(mol K)
Rotational constants (GHz): 2.127, 0.937, 0.796

19
C[C@H](CCO)c1nnno1
H 1.0296 1.2532 0.7951
C 0.4963 -0.7405 -0.9536
N 1.2295 -2.3842 -2.1663
O 0.0788 -1.5972 -1.8768
C -0.0098 -0.1522 2.0216
H 0.3525 1.9108 -1.6429
H -1.4115 -0.1986 -0.3032
H -1.3340 2.1203 -1.1588
H -1.3779 -1.2914 2.8255
N 2.1525 -1.9577 -1.4453
N 1.7467 -0.9085 -0.6468
H -0.9226 0.9891 -2.4508
H 0.6828 -0.9712 1.8154
H 0.3007 0.3324 2.9500
H -0.6424 1.6866 1.1519
O -1.3455 -0.6350 2.1288
C -0.5959 1.3948 -1.4952
C 0.0183 0.8573 0.8950
C -0.4480 0.2920 -0.4437

COCOC(=O)NCC(C)(C)C, C8H17NO3:

Frequencies (harmonic, cm-1): 32, 37, 57, 68, 99, 128, 196, 209, 232, 253, 270, 273, 288, 327, 358, 379, 407, 415, 449, 470, 544, 641, 690, 758, 786, 883, 926, 953, 954, 960, 962, 984, 1011, 1056, 1088, 1127, 1157, 1185, 1214, 1242, 1253, 1256, 1274, 1298, 1348, 1354, 1394, 1403, 1405, 1433, 1443, 1479, 1481, 1485, 1491, 1494, 1498, 1512, 1512, 1515, 1518, 1526, 1568, 1790, 3022, 3025, 3031, 3032, 3040, 3073, 3096, 3100, 3101, 3103, 3105, 3109, 3112, 3116, 3153, 3163, 3666
Zero-point energy: 669.0 kJ/mol
Entropy at 298.15 K (vibrations below 60 cm^-1 counted as 60): 499.2 J/(mol K)
Rotational constants (GHz): 2.404, 0.387, 0.377

29
COCOC(=O)NCC(C)(C)C
N -0.7419 -0.4648 -0.0288
H -1.3045 2.4291 -2.8417
H 1.6353 -5.1917 0.6158
C 1.5230 -4.1154 0.6979
H 0.8965 -3.7529 -0.1175
H -1.6396 -0.6240 0.3893
C -0.4889 2.6653 -2.1558
H -1.4002 0.1790 -1.8824
H 2.4983 -3.6315 0.6322
H -2.0963 1.7518 0.7634
C 0.3171 -1.0709 0.5477
O 1.4675 -0.9824 0.1818
C -0.6389 1.9059 -0.8412
C 0.8997 -2.5378 2.3192
C 0.5087 2.2651 0.0971
H -2.8098 1.9991 -0.8387
H 0.3489 0.1623 -1.6421
H 0.4948 3.3333 0.3168
O -0.1039 -1.8045 1.6123
H 0.4280 1.7265 1.0414
O 0.9204 -3.8691 1.9597
C -0.6025 0.4091 -1.1727
H 0.6003 -2.4987 3.3605
H 1.4711 2.0147 -0.3488
H -2.0249 3.3367 0.0031
H 1.8611 -2.0542 2.1476
H -0.4997 3.7411 -1.9790
C -1.9719 2.2651 -0.1910
H 0.4524 2.4138 -2.6463

C=C[C@H](S/C=C/C#N)C(F)(F)F, C7H6F3NS:

Frequencies (harmonic, cm-1): 29, 53, 60, 72, 100, 151, 168, 206, 241, 276, 297, 361, 397, 427, 471, 519, 547, 570, 615, 724, 800, 812, 874, 895, 960, 960, 977, 1012, 1017, 1150, 1154, 1226, 1241, 1258, 1285, 1315, 1323, 1365, 1465, 1626, 1689, 2271, 3092, 3149, 3174, 3183, 3198, 3247
Zero-point energy: 311.0 kJ/mol
Entropy at 298.15 K (vibrations below 60 cm^-1 counted as 60): 476.5 J/(mol K)
Rotational constants (GHz): 1.668, 0.386, 0.340

18
C=C[C@H](S/C=C/C#N)C(F)(F)F
H -0.6385 1.2040 0.7427
H 1.9884 1.8363 -1.7634
C 0.5268 -1.3879 0.7310
C 1.2559 1.6598 -0.9902
C 0.8336 -2.4981 1.4196
C 0.1292 0.9983 -1.2466
F -2.2087 2.5575 -0.7947
H -0.0776 0.6058 -2.2340
C -0.8937 0.7143 -0.1967
F -2.7008 0.6770 -1.7249
C -2.2629 1.2402 -0.5960
H 0.0924 -3.2426 1.6734
F -3.1743 1.0123 0.3498
N 3.2603 -2.9441 2.1909
S -1.0635 -1.0831 0.1088
C 2.1742 -2.7405 1.8409
H 1.2911 -0.6584 0.4925
H 1.4681 2.0491 -0.0031

C=C[C@H](C#N)OC/C=C/N, C7H10N2O:

Frequencies (harmonic, cm-1): 27, 58, 94, 128, 145, 192, 226, 253, 307, 357, 385, 407, 488, 553, 560, 598, 618, 668, 823, 883, 945, 961, 976, 987, 1004, 1017, 1062, 1110, 1134, 1156, 1248, 1295, 1318, 1335, 1342, 1373, 1383, 1414, 1459, 1506, 1658, 1699, 1729, 2286, 3007, 3026, 3115, 3153, 3154, 3166, 3186, 3249, 3580, 3691
Zero-point energy: 427.6 kJ/mol
Entropy at 298.15 K (vibrations below 60 cm^-1 counted as 60): 433.8 J/(mol K)
Rotational constants (GHz): 2.184, 0.722, 0.667

20
C=C[C@H](C#N)OC/C=C/N
C 3.2064 -0.0058 -1.6792
H -1.2975 1.4492 -0.4293
C 1.0215 0.1338 -0.4461
H -0.9549 0.2346 2.3910
N -2.5965 -1.7412 1.5256
N -0.1817 0.0348 -2.7902
H 2.7146 -0.0832 -2.6393
H -3.4780 -2.0935 1.1982
C 0.3656 0.0773 -1.7726
H -0.8453 2.3651 1.0148
H -2.5447 -1.7026 2.5294
C -1.2809 0.2931 1.3583
H -2.4171 -0.5681 -0.1814
O 0.6571 1.3017 0.2495
C -2.1130 -0.6297 0.8574
H 4.2857 -0.0273 -1.6652
C 2.5171 0.1118 -0.5488
H 3.0166 0.1985 0.4070
C -0.7525 1.4022 0.5184
H 0.6773 -0.7508 0.1025

NC(=O)Cc1cccc(ON=O)c1, C8H8N2O3:

Frequencies (harmonic, cm-1): 18, 28, 60, 82, 127, 159, 232, 263, 276, 313, 359, 374, 455, 478, 508, 542, 580, 603, 646, 670, 710, 749, 793, 846, 866, 909, 922, 939, 996, 1000, 1019, 1100, 1104, 1178, 1184, 1202, 1272, 1314, 1332, 1342, 1370, 1470, 1478, 1525, 1623, 1634, 1654, 1748, 1766, 3065, 3121, 3184, 3191, 3201, 3216, 3604, 3742
Zero-point energy: 407.6 kJ/mol
Entropy at 298.15 K (vibrations below 60 cm^-1 counted as 60): 464.7 J/(mol K)
Rotational constants (GHz): 1.253, 0.471, 0.372

21
NC(=O)Cc1cccc(ON=O)c1
C -0.6356 1.1820 1.9854
N -0.1462 -3.2991 1.0508
O 0.0222 -4.3818 1.4302
O 0.3092 -2.3303 2.0648
H -1.6547 -0.0337 -3.1224
O 0.3048 1.3989 -3.6706
H -0.2429 2.5969 0.4203
C -0.1322 1.5725 0.7494
H -1.1371 1.9025 2.6152
C 1.0362 1.0710 -1.4220
C 0.0769 0.8831 -2.5946
H -0.8981 -0.4626 3.3647
H -1.2084 -0.2730 -1.4622
C 0.1535 -1.0396 1.5964
C 0.5257 0.6574 -0.0720
N -1.0012 0.0925 -2.3718
H 1.2109 -1.3801 -0.2353
C -0.5063 -0.1330 2.4140
C 0.6781 -0.6578 0.3684
H 1.9354 0.5100 -1.6798
H 1.3099 2.1243 -1.4290

CO[C@H]1CC[C@H]1c1ccc(Cl)cc1, C11H13ClO:

Frequencies (harmonic, cm-1): 41, 67, 73, 139, 169, 178, 192, 266, 290, 311, 339, 409, 418, 433, 510, 544, 635, 666, 710, 739, 760, 834, 840, 844, 898, 918, 953, 962, 981, 993, 1034, 1037, 1084, 1118, 1121, 1128, 1150, 1188, 1200, 1212, 1224, 1235, 1253, 1266, 1280, 1293, 1307, 1325, 1373, 1392, 1441, 1475, 1481, 1499, 1501, 1516, 1532, 1617, 1645, 3006, 3019, 3057, 3074, 3076, 3080, 3131, 3141, 3146, 3175, 3198, 3210, 3213
Zero-point energy: 565.6 kJ/mol
Entropy at 298.15 K (vibrations below 60 cm^-1 counted as 60): 457.6 J/(mol K)
Rotational constants (GHz): 1.666, 0.353, 0.331

26
CO[C@H]1CC[C@H]1c1ccc(Cl)cc1
H -0.5005 3.1480 -1.5908
H 0.0388 0.7427 -1.7305
C -0.0281 3.2768 0.4942
O -1.2989 -1.4233 -0.8320
C 0.7058 -2.7465 -0.8428
H -3.0673 -0.4448 -0.8131
C -2.3523 -0.8336 -0.0936
H -1.9984 -0.0150 0.5362
H 1.4527 -0.9413 -1.8364
C -0.1575 2.6120 -0.7180
H 1.3695 -1.2142 1.2073
H 1.1477 -3.5536 -0.2617
C 0.5888 0.5589 0.3385
H 1.0551 0.7346 2.4247
C 0.4116 2.6113 1.6290
C 0.7142 1.2574 1.5403
H 0.3008 -3.1411 -1.7709
C 0.1555 1.2604 -0.7895
H -0.7199 -2.4055 0.8772
H 0.5161 3.1461 2.5613
H 2.6981 -1.6671 -0.8072
C 0.8779 -0.9060 0.2826
C -0.2818 -1.9256 -0.0031
Cl -0.4146 4.9631 0.5896
C 1.6287 -1.5123 -0.9275
H -2.8419 -1.5817 0.5363